Enthalpies of homolysis (computed, isolated molecules, 298.15 K, some bonds left out, ±0.02 eV)

CC(=O)N(C)CC(C)(C)C

bond: radicals formed | enthalpy of homolysis (eV)
C-C: [CH2]N(C)C(C)=O + tert-butyl radical, C[C](C)C | 3.399
C-C: methyl radical, [CH3] + CN([C]=O)CC(C)(C)C | 3.724
C-C: C[C](C)CN(C)C(C)=O + methyl radical, [CH3] | 3.758
C-N: CC(=O)[N]CC(C)(C)C + methyl radical, [CH3] | 3.776
C-N: acetyl radical, C[C]=O + C[N]CC(C)(C)C | 3.858
C-N: C[N]C(C)=O + [CH2]C(C)(C)C | 3.896
C-H: [CH2]N(CC(C)(C)C)C(C)=O + hydrogen atom, [H] | 3.964
C-H: CC(=O)N(C)[CH]C(C)(C)C + hydrogen atom, [H] | 4.180
C-H: [CH2]C(=O)N(C)CC(C)(C)C + hydrogen atom, [H] | 4.276
C-H: [CH2]C(C)(C)CN(C)C(C)=O + hydrogen atom, [H] | 4.414

COc1ccc(C(C)N=O)cc1

C-N: C[CH]c1ccc(OC)cc1 + [N]=O | 1.216
C-C: COc1ccc([CH]N=O)cc1 + methyl radical, [CH3] | 2.402
C-H: COc1ccc([C](C)N=O)cc1 + hydrogen atom, [H] | 2.789
C-O: methyl radical, [CH3] + CC(N=O)c1ccc([O])cc1 | 2.823
C-C: COc1cc[c]cc1 + C[CH]N=O | 3.150
C-H: [CH2]Oc1ccc(C(C)N=O)cc1 + hydrogen atom, [H] | 4.238
C-O: methoxy radical, C[O] + CC(N=O)c1cc[c]cc1 | 4.428
C-H: COc1[c]cc(C(C)N=O)cc1 + hydrogen atom, [H] | 4.886
C-H: COc1c[c]c(C(C)N=O)cc1 + hydrogen atom, [H] | 4.887

FC(F)(CCc1coc2ccncc12)c1ncno1

C-C: [CH2]C(F)(F)c1ncno1 + [CH2]c1coc2ccncc12 | 3.537
C-H: FC(F)(C[CH]c1coc2ccncc12)c1ncno1 + hydrogen atom, [H] | 3.894
C-C: F[C](F)c1ncno1 + [CH2]Cc1coc2ccncc12 | 4.007
C-H: FC(F)([CH]Cc1coc2ccncc12)c1ncno1 + hydrogen atom, [H] | 4.396
C-H: FC(F)(CCc1coc2ccn[c]c12)c1ncno1 + hydrogen atom, [H] | 4.628
C-F: fluorine atom, [F] + F[C](CCc1coc2ccncc12)c1ncno1 | 4.676
C-H: FC(F)(CCc1coc2c[c]ncc12)c1ncno1 + hydrogen atom, [H] | 4.687
C-C: F[C](F)CCc1coc2ccncc12 + [c]1ncno1 | 4.763
C-C: [CH2]CC(F)(F)c1ncno1 + [c]1coc2ccncc12 | 4.864
C-H: FC(F)(CCc1coc2[c]cncc12)c1ncno1 + hydrogen atom, [H] | 5.008
C-H: FC(F)(CCc1coc2ccncc12)c1n[c]no1 + hydrogen atom, [H] | 5.185
C-H: FC(F)(CCc1[c]oc2ccncc12)c1ncno1 + hydrogen atom, [H] | 5.222